Computed electron affinities of radicals (gas phase, 298.15 K, from a machine-learned potential, ±0.6 kcal/mol):

radical,anion,electron affinity (kcal/mol)
c1cncc(OCC2CCC[N]2)c1,c1cncc(OCC2CCC[N-]2)c1,27.3
N#C[C]1COC(C2CC2)C1,N#C[C-]1COC(C2CC2)C1,35.8
Cc1occc1[O],Cc1occc1[O-],36.7
NC(=O)C1CCCC(Cc2ccccc2)[N]1,NC(=O)C1CCCC(Cc2ccccc2)[N-]1,37.5
[CH2]C(=O)OC1CCC(CC)C1,[CH2-]C(=O)OC1CCC(CC)C1,40.8
COC(=O)C([NH])C(=O)OCC(=O)O,COC(=O)C([NH-])C(=O)OCC(=O)O,49.2
COC(=O)C(N)C(=O)O[CH]C(=O)O,COC(=O)C(N)C(=O)O[CH-]C(=O)O,51.5
COC(=O)[C](N)C(=O)OCC(=O)O,COC(=O)[C-](N)C(=O)OCC(=O)O,57.0
CSN[C](C(=O)O)c1ccc([N+](=O)[O-])cc1,CSN[C-](C(=O)O)c1ccc([N+](=O)[O-])cc1,62.1
[NH]C(=O)C1CCCC(Cc2ccccc2)N1,[NH-]C(=O)C1CCCC(Cc2ccccc2)N1,70.1
[O]C(=O)c1ccc(C2CC2)s1,O=C([O-])c1ccc(C2CC2)s1,84.9
COC(=O)C(N)C(=O)OCC([O])=O,COC(=O)C(N)C(=O)OCC(=O)[O-],94.1